Geometry and vibrations (computed, isolated molecules, Å, at the energy minimum):

COCCCCc1ccc(Cl)cc1, C11H15ClO

28
COCCCCc1ccc(Cl)cc1 C11H15ClO
C 0.0391 -3.6634 -0.1905
H -2.8798 4.2573 0.0726
Cl 0.4321 -5.3628 1.8724
C 1.1513 -1.5146 -0.3940
C -1.5036 2.0384 0.2443
C -0.8356 0.8448 -0.3998
H -1.4268 4.5218 1.0608
C 1.3684 -0.2113 -1.1134
C 1.5999 -2.9535 1.5099
C 1.8135 -1.7749 0.8072
H 2.4392 -0.0103 -1.1801
H -0.6462 -4.4051 -0.5730
H -2.5904 1.8974 0.2865
H 1.0523 1.0551 0.6009
C 0.2673 -2.4759 -0.8792
O -1.2015 3.1922 -0.5115
C 0.7080 -3.8895 1.0027
H 2.5121 -1.0463 1.1990
H 0.9965 -0.2961 -2.1366
H -1.2141 0.7407 -1.4199
H -0.2530 -2.2982 -1.8115
H -1.5144 5.1857 -0.5857
C -1.7890 4.3439 0.0433
C 0.6809 0.9701 -0.4248
H 0.9525 1.8924 -0.9380
H -1.1450 2.1666 1.2747
H 2.1181 -3.1513 2.4366
H -1.1317 -0.0534 0.1469

Frequencies (harmonic, cm-1): 27, 34, 39, 85, 102, 122, 181, 224, 252, 271, 289, 319, 374, 377, 415, 434, 525, 573, 641, 644, 724, 759, 804, 833, 842, 855, 919, 951, 963, 981, 1018, 1036, 1061, 1090, 1108, 1119, 1130, 1170, 1182, 1196, 1199, 1219, 1233, 1259, 1278, 1311, 1330, 1332, 1348, 1371, 1412, 1424, 1438, 1481, 1482, 1495, 1500, 1502, 1512, 1528, 1531, 1621, 1647, 2969, 2992, 3006, 3023, 3034, 3037, 3046, 3075, 3082, 3099, 3138, 3173, 3177, 3210, 3211
Zero-point energy: 6.472 eV
Entropy at 298.15 K (vibrations below 60 cm^-1 counted as 60): 488.8 J/(mol K)
Rotational constants (GHz): 1.753, 0.230, 0.222

CC(C)(/C=N\O)c1c[nH]c(F)n1, C7H10FN3O

22
CC(C)(/C=N\O)c1c[nH]c(F)n1 C7H10FN3O
C 0.9084 1.4865 0.3574
N -0.9451 -1.5265 -1.0062
C 1.0154 -0.8802 1.2131
H 1.9389 -1.0261 0.6520
H 1.2566 -0.5464 2.2184
H 1.8180 1.3248 -0.2222
H 1.1842 1.8673 1.3349
N -1.3686 0.8046 2.4178
H -2.0741 0.0610 0.7441
H -0.3644 -0.7213 -4.0183
O -0.1847 1.1674 3.0871
C -1.0311 -1.6991 -2.2802
H 0.3023 2.2379 -0.1487
N -0.4081 -0.7600 -3.0173
C 0.1477 0.1653 0.4927
H -0.5234 1.4578 3.9364
C -0.1932 -0.3616 -0.8728
H 0.7037 0.9866 -2.4132
C 0.1433 0.1256 -2.1016
F -1.6585 -2.6876 -2.8815
H 0.4914 -1.8323 1.2660
C -1.1588 0.3561 1.2418

Frequencies (harmonic, cm-1): 53, 77, 102, 164, 227, 234, 252, 266, 276, 312, 337, 387, 415, 427, 477, 520, 541, 599, 675, 716, 731, 758, 791, 834, 883, 916, 965, 978, 1016, 1040, 1048, 1102, 1167, 1185, 1242, 1268, 1319, 1351, 1374, 1385, 1395, 1418, 1493, 1502, 1511, 1520, 1535, 1610, 1631, 1704, 3040, 3044, 3109, 3124, 3154, 3166, 3179, 3290, 3685, 3844
Zero-point energy: 4.734 eV
Entropy at 298.15 K (vibrations below 60 cm^-1 counted as 60): 441.6 J/(mol K)
Rotational constants (GHz): 2.171, 0.513, 0.470

C=C(C)c1ccc(C(F)F)o1, C8H8F2O

19
C=C(C)c1ccc(C(F)F)o1 C8H8F2O
H -2.1562 1.3901 2.5079
C 0.1972 -0.0589 -0.2985
H 1.8243 -1.4989 -2.0488
F -0.6190 1.7347 3.7307
O -0.8181 0.0933 0.6011
C -0.2838 0.6886 1.6976
H 1.6920 1.3977 2.2425
C 1.3540 0.4399 0.2252
C 1.0685 -0.8562 -2.5008
C -0.1008 -0.6791 -1.5780
H 1.5409 0.1014 -2.7215
H 2.3122 0.4572 -0.2621
C 1.0379 0.9308 1.5289
H 0.7485 -1.3057 -3.4373
C -1.3414 -1.0684 -1.8968
H -2.1659 -0.9333 -1.2132
H -1.5415 -1.5314 -2.8518
F -1.5293 -0.2333 3.4531
C -1.2195 0.9314 2.8216

Frequencies (harmonic, cm-1): 36, 60, 114, 128, 187, 196, 237, 299, 396, 429, 485, 514, 576, 624, 642, 654, 759, 804, 826, 877, 917, 929, 982, 996, 1020, 1039, 1073, 1097, 1141, 1167, 1240, 1262, 1343, 1382, 1389, 1416, 1441, 1453, 1490, 1504, 1580, 1648, 1692, 3039, 3102, 3102, 3139, 3161, 3256, 3266, 3280
Zero-point energy: 3.930 eV
Entropy at 298.15 K (vibrations below 60 cm^-1 counted as 60): 422.0 J/(mol K)
Rotational constants (GHz): 2.753, 0.591, 0.510

C=C/C=C(/CCO)C(=O)[Si](C)(C)C, C10H18O2Si

31
C=C/C=C(/CCO)C(=O)[Si](C)(C)C C10H18O2Si
C 0.8291 2.4099 -0.6865
H 2.3310 -1.1576 -1.7417
H -0.8695 1.2145 -3.2594
C -2.8611 0.7912 1.2049
C 0.1199 0.7612 -3.2007
H 2.6612 -0.2724 -0.2502
C -0.6120 -0.2621 -0.4364
C 1.6440 -3.1198 1.8617
C 2.3592 -0.1648 -1.2922
C 0.1373 -1.1857 1.7430
O -1.5450 -0.8131 -1.0141
H 1.1536 2.3562 0.3535
H -1.4466 0.5465 2.8163
H -2.8683 1.2168 0.1968
O -3.4687 -0.4811 1.2102
H 2.2198 -3.9014 1.3898
C 0.9357 -2.2408 1.1418
H 0.9361 -2.3215 0.0610
H 1.5543 3.0177 -1.2301
C -0.5766 -0.2720 1.0661
H 1.6525 -3.0747 2.9427
Si 0.7170 0.7063 -1.4429
H 0.1067 -1.1616 2.8278
H -0.1297 2.9290 -0.7179
H 3.1284 0.4126 -1.8086
H -1.0001 1.7617 1.6165
C -1.4318 0.7638 1.7482
H -3.4711 1.4345 1.8368
H 0.8003 1.3404 -3.8263
H 0.0463 -0.2446 -3.6138
H -3.0523 -0.9890 0.5038

Frequencies (harmonic, cm-1): 14, 40, 49, 88, 108, 126, 128, 134, 156, 173, 182, 192, 199, 209, 214, 239, 244, 291, 328, 402, 448, 485, 515, 534, 618, 640, 672, 682, 702, 710, 719, 772, 786, 846, 866, 868, 872, 910, 918, 930, 953, 1014, 1023, 1060, 1100, 1152, 1201, 1239, 1247, 1288, 1291, 1298, 1327, 1348, 1369, 1410, 1441, 1454, 1456, 1458, 1460, 1466, 1470, 1472, 1478, 1515, 1637, 1654, 1692, 3012, 3020, 3027, 3028, 3035, 3087, 3102, 3109, 3111, 3114, 3119, 3121, 3125, 3141, 3148, 3164, 3245, 3751
Zero-point energy: 7.033 eV
Entropy at 298.15 K (vibrations below 60 cm^-1 counted as 60): 558.2 J/(mol K)
Rotational constants (GHz): 0.707, 0.577, 0.404